Bond dissociation enthalpy by substituent, computed (gas phase, 298.15 K, ±0.5 kcal/mol)

substituent: molecule, product, bond dissociation enthalpy (kcal/mol)
H: C#Cc1ccccn1 (2-ethynylpyridine), C#Cc1[c]cccn1 + [H], 113.8
isopropyl: C#Cc1cccc(C(C)C)n1, C#Cc1[c]ccc(C(C)C)n1 + [H], 114.1
methoxycarbonyl: C#Cc1cccc(C(=O)OC)n1, C#Cc1[c]ccc(C(=O)OC)n1 + [H], 114.2
ethyl: C#Cc1cccc(CC)n1, C#Cc1[c]ccc(CC)n1 + [H], 114.2
tert-butyl: C#Cc1cccc(C(C)(C)C)n1, C#Cc1[c]ccc(C(C)(C)C)n1 + [H], 114.2
benzyl: C#Cc1cccc(Cc2ccccc2)n1, C#Cc1[c]ccc(Cc2ccccc2)n1 + [H], 114.2
acetyl: C#Cc1cccc(C(C)=O)n1, C#Cc1[c]ccc(C(C)=O)n1 + [H], 114.2
aminomethyl: C#Cc1cccc(CN)n1, C#Cc1[c]ccc(CN)n1 + [H], 114.3
ethynyl: C#Cc1cccc(C#C)n1, C#Cc1[c]ccc(C#C)n1 + [H], 114.3
vinyl: C#Cc1cccc(C=C)n1, C#Cc1[c]ccc(C=C)n1 + [H], 114.3
formyl: C#Cc1cccc(C=O)n1, C#Cc1[c]ccc(C=O)n1 + [H], 114.3
phenyl: C#Cc1cccc(-c2ccccc2)n1, C#Cc1[c]ccc(-c2ccccc2)n1 + [H], 114.3
cyclopropyl: C#Cc1cccc(C2CC2)n1, C#Cc1[c]ccc(C2CC2)n1 + [H], 114.4
carbamoyl: C#Cc1cccc(C(N)=O)n1, C#Cc1[c]ccc(C(N)=O)n1 + [H], 114.5
trifluoromethyl: C#Cc1cccc(C(F)(F)F)n1, C#Cc1[c]ccc(C(F)(F)F)n1 + [H], 114.6
methylsulfonyl: C#Cc1cccc(S(C)(=O)=O)n1, C#Cc1[c]ccc(S(C)(=O)=O)n1 + [H], 114.6
cyano: C#Cc1cccc(C#N)n1, C#Cc1[c]ccc(C#N)n1 + [H], 114.6
methylthio: C#Cc1cccc(SC)n1, C#Cc1[c]ccc(SC)n1 + [H], 114.7
hydroxymethyl: C#Cc1cccc(CO)n1, C#Cc1[c]ccc(CO)n1 + [H], 114.8
bromo: C#Cc1cccc(Br)n1, C#Cc1[c]ccc(Br)n1 + [H], 114.8
mercapto: C#Cc1cccc(S)n1, C#Cc1[c]ccc(S)n1 + [H], 114.8
carboxy: C#Cc1cccc(C(=O)O)n1, C#Cc1[c]ccc(C(=O)O)n1 + [H], 114.9
chloro: C#Cc1cccc(Cl)n1, C#Cc1[c]ccc(Cl)n1 + [H], 114.9
acetoxy: C#Cc1cccc(OC(C)=O)n1, C#Cc1[c]ccc(OC(C)=O)n1 + [H], 115.0
nitro: C#Cc1cccc([N+](=O)[O-])n1, C#Cc1[c]ccc([N+](=O)[O-])n1 + [H], 115.0
acetamido: C#Cc1cccc(NC(C)=O)n1, C#Cc1[c]ccc(NC(C)=O)n1 + [H], 115.0
dimethylamino: C#Cc1cccc(N(C)C)n1, C#Cc1[c]ccc(N(C)C)n1 + [H], 115.2
amino: C#Cc1cccc(N)n1, C#Cc1[c]ccc(N)n1 + [H], 115.2
methoxy: C#Cc1cccc(OC)n1, C#Cc1[c]ccc(OC)n1 + [H], 115.3
fluoro: C#Cc1cccc(F)n1, C#Cc1[c]ccc(F)n1 + [H], 115.4
hydroxy: C#Cc1cccc(O)n1, C#Cc1[c]ccc(O)n1 + [H], 115.5